**Geometry (calculated, isolated molecules, Å, at the energy minimum)**

15
C4H8N2Si
C -0.367 -0.058 -0.071
N -0.860 3.251 -0.893
Si 1.394 0.038 -0.801
C -1.154 2.134 -0.861
H -2.404 0.559 -0.260
H 2.302 0.742 0.120
H 0.237 -1.090 2.744
H 1.901 -1.324 -1.050
C -1.468 0.706 -0.794
H -1.580 0.337 -1.815
N -0.736 -0.705 0.962
H 1.289 0.767 -2.076
H -0.064 -2.500 1.744
H 1.266 -1.399 1.332
C 0.244 -1.456 1.719

Structure: C/N=C(\[SiH3])CC#N

29
C8H18NOP
N 0.486 -1.126 -2.325
H -1.244 1.276 3.205
H 1.398 -1.187 -0.465
H 3.645 0.191 1.652
C -0.489 -0.147 -0.229
H -0.690 -0.980 -4.032
H 0.986 -0.277 -2.561
C 1.105 -0.221 2.108
H 1.118 -0.154 3.204
H -2.334 1.312 1.825
H 3.114 1.171 3.037
H -2.380 -1.083 -0.651
C -1.871 -0.144 -0.890
H -0.009 0.824 -0.385
H 3.448 1.950 1.474
H -1.333 0.969 -2.654
H -0.022 -2.213 -0.635
H -2.730 -0.078 -2.875
H -0.711 2.029 1.688
C -1.290 1.213 2.118
O 1.708 0.921 1.534
P -0.652 -0.428 1.591
H -1.289 -2.076 -2.796
C -0.828 -1.097 -2.957
H 1.661 -1.126 1.835
H -2.487 0.663 -0.488
C 3.049 1.059 1.951
C 0.388 -1.226 -0.872
C -1.747 -0.012 -2.405

Structure: COC[P@@](C)[C@@H]1CCCNC1

29
C8H18NOP
H 0.514 -3.383 -2.712
H -0.735 -2.471 -3.591
H -1.671 -0.555 -2.503
C 0.152 -0.182 0.809
P -1.321 0.220 -0.248
H -0.784 2.236 1.773
H 0.761 2.320 -0.369
C -0.792 -0.530 -1.845
H -3.367 -1.082 -0.282
C 1.464 0.369 0.241
C -0.060 0.395 2.219
H 0.220 -1.271 0.869
O -0.260 -1.827 -1.679
H -1.012 0.067 2.638
H 1.629 0.006 -0.774
H -0.056 0.131 -2.319
H 1.211 3.457 1.774
H -2.749 -0.911 1.355
H -2.000 -2.086 0.250
H 2.055 2.039 2.377
C 0.121 -2.391 -2.915
H 2.283 -0.030 0.849
H 2.487 2.254 -0.034
H 0.726 0.004 2.873
C -2.461 -1.103 0.323
C 1.240 2.369 1.726
N -0.002 1.850 2.291
C 1.512 1.893 0.301
H 0.894 -1.787 -3.400

Structure: COC[P@@](C)[C@H]1CCCNC1

31
C13H10FN5O2
C -0.126 0.158 -4.081
H -2.860 1.612 2.104
N -0.669 0.377 -0.460
N 0.754 -0.479 1.207
H -0.964 0.453 5.783
N 1.868 -0.958 -5.158
C -0.645 0.425 -2.838
O -3.006 1.677 3.720
C 0.002 0.022 -1.637
C 1.742 -0.945 -2.952
H -2.452 1.317 6.068
C 2.914 -1.605 -3.418
C -2.000 1.082 4.125
O -2.338 1.317 1.314
C -1.266 0.686 1.805
H 3.700 -2.071 -2.847
H 1.717 -0.843 -6.141
C 1.004 -0.646 2.524
H -0.640 0.476 -4.977
H 1.690 -0.975 -0.776
C 1.200 -0.667 -1.683
H 1.904 -1.176 2.797
C -0.339 0.163 0.849
C 0.166 -0.171 3.486
N 2.976 -1.605 -4.737
C -1.018 0.523 3.161
F 0.488 -0.378 4.787
N -1.775 0.928 5.438
H -1.532 0.880 -0.578
H -1.582 0.963 -2.762
C 1.089 -0.539 -4.123

Structure: NC(=O)c1c(F)cnc(Nc2ccc3[nH]ncc3c2)c1O